Enthalpies of isomers, computed (gas phase, 298.15 K, ±0.4 kcal/mol):

**C7H8FN**

isomer               relative enthalpy (kcal/mol)
Nc1ccc(CF)cc1        0.0
NCc1ccccc1F          3.5
NCc1cccc(F)c1        3.7
NCc1ccc(F)cc1        4.1
Cc1cccnc1CF          4.2
C=C(C)c1ccc(F)[nH]1  18.5
C=CCc1ccc(F)[nH]1    24.7
Fc1ccc(C2CC2)[nH]1   31.0

**C3H4BrF3O**

isomer                relative enthalpy (kcal/mol)
C[C@@H](Br)OC(F)(F)F  0.0
FC(F)(F)OCCBr         1.7
OC[C@@H](Br)C(F)(F)F  3.8
FC(F)(F)COCBr         11.6

**C14H16**

isomer                     relative enthalpy (kcal/mol)
C=CCc1cccc(/C=C/C(=C)C)c1  0.0
C=CCc1cccc(/C=C\C(=C)C)c1  5.4